## Vibrations, calculated (gas phase, harmonic)

### N/C=C/C=C\C1CCC1, C8H13N

Vibrational wavenumbers, cm⁻¹: 29, 87, 118, 160, 168, 264, 284, 360, 368, 499, 521, 581, 620, 660, 758, 791, 794, 841, 912, 936, 942, 952, 981, 996, 1037, 1043, 1107, 1112, 1182, 1202, 1223, 1245, 1253, 1256, 1268, 1282, 1285, 1328, 1344, 1362, 1465, 1482, 1492, 1517, 1647, 1676, 1718, 3054, 3056, 3065, 3074, 3113, 3117, 3127, 3131, 3149, 3162, 3174, 3568, 3678
Zero-point energy: 5.307 eV
Entropy at 298.15 K (vibrations below 60 cm^-1 counted as 60): 404.0 J/(mol K)
Rotational constants (GHz): 4.482, 0.597, 0.574

### N/C=C\C=C/C1CCC1, C8H13N

Vibrational wavenumbers, cm⁻¹: 29, 40, 99, 185, 205, 216, 279, 372, 422, 516, 545, 617, 633, 693, 746, 780, 790, 796, 912, 937, 944, 954, 974, 985, 1013, 1036, 1092, 1108, 1158, 1203, 1215, 1244, 1254, 1256, 1270, 1282, 1291, 1316, 1350, 1403, 1482, 1490, 1494, 1517, 1647, 1668, 1711, 3054, 3056, 3067, 3080, 3114, 3118, 3127, 3133, 3151, 3186, 3210, 3581, 3686
Zero-point energy: 5.315 eV
Entropy at 298.15 K (vibrations below 60 cm^-1 counted as 60): 404.7 J/(mol K)
Rotational constants (GHz): 5.644, 0.592, 0.584

### N/C=C\C=C\C1CCC1, C8H13N

Vibrational wavenumbers, cm⁻¹: 40, 86, 96, 161, 164, 261, 276, 364, 380, 441, 516, 622, 637, 668, 756, 785, 800, 847, 912, 937, 943, 950, 984, 992, 1028, 1036, 1094, 1130, 1168, 1202, 1215, 1244, 1255, 1256, 1264, 1282, 1294, 1316, 1334, 1372, 1460, 1481, 1491, 1517, 1655, 1676, 1715, 3048, 3054, 3059, 3066, 3114, 3118, 3118, 3129, 3132, 3180, 3200, 3578, 3682
Zero-point energy: 5.305 eV
Entropy at 298.15 K (vibrations below 60 cm^-1 counted as 60): 405.8 J/(mol K)
Rotational constants (GHz): 5.767, 0.547, 0.541

### O=C(O)CC(O)(O)Cl, C3H5ClO4

Vibrational wavenumbers, cm⁻¹: 52, 106, 196, 291, 322, 341, 365, 412, 442, 524, 572, 623, 646, 674, 717, 902, 930, 1017, 1113, 1162, 1211, 1246, 1314, 1375, 1434, 1462, 1493, 1798, 3069, 3160, 3654, 3761, 3807
Zero-point energy: 2.492 eV
Entropy at 298.15 K (vibrations below 60 cm^-1 counted as 60): 374.6 J/(mol K)
Rotational constants (GHz): 2.626, 1.222, 1.139

### CC(C)c1cnc(N)s1, C6H10N2S

Vibrational wavenumbers, cm⁻¹: 42, 101, 160, 223, 236, 264, 275, 303, 372, 428, 452, 554, 573, 595, 634, 676, 680, 771, 864, 898, 933, 972, 1036, 1070, 1140, 1177, 1230, 1240, 1274, 1328, 1339, 1380, 1404, 1423, 1492, 1496, 1507, 1514, 1567, 1598, 1648, 3031, 3032, 3036, 3104, 3110, 3121, 3123, 3216, 3564, 3675
Zero-point energy: 4.270 eV
Entropy at 298.15 K (vibrations below 60 cm^-1 counted as 60): 399.6 J/(mol K)
Rotational constants (GHz): 3.129, 0.888, 0.812

### O=C(/C=C/[C@H]1CO1)OCB(O)O, C6H9BO5

Vibrational wavenumbers, cm⁻¹: 29, 50, 68, 91, 117, 159, 171, 236, 252, 274, 356, 386, 428, 442, 541, 577, 639, 731, 734, 775, 787, 845, 864, 873, 890, 926, 958, 1007, 1033, 1064, 1097, 1114, 1156, 1164, 1194, 1256, 1275, 1287, 1292, 1318, 1370, 1424, 1429, 1468, 1477, 1528, 1692, 1753, 3054, 3112, 3147, 3148, 3189, 3200, 3210, 3717, 3850
Zero-point energy: 4.353 eV
Entropy at 298.15 K (vibrations below 60 cm^-1 counted as 60): 463.6 J/(mol K)
Rotational constants (GHz): 2.276, 0.343, 0.322